Bonds broken and formed, calculated (isolated molecules, 298.15 K, bond dissociation enthalpies in kJ/mol, ±1.9 kJ/mol)

CC(C)C=CS + hydrogen peroxide, OO -> methanol, CO + CC(O)C=CS
Broken: C-C in CC(C)C=CS 303, O-O in hydrogen peroxide, OO 210
Formed: C-O in methanol, CO 384, C-O in CC(O)C=CS 331
ΔH = 513 - 715 = -202 kJ/mol

CC=CB(O)O + hydrogen peroxide, OO -> CC=C(O)B(O)O + water, O
Broken: C-H in CC=CB(O)O 438, O-O in hydrogen peroxide, OO 210
Formed: C-O in CC=C(O)B(O)O 437, H-O in water, O 496
ΔH = 648 - 933 = -285 kJ/mol